Effects of one substituent (calculated, gas phase, 298.15 K, ±2 kJ/mol)

Deprotonation enthalpy

| substituent | molecule | product | deprotonation enthalpy (kJ/mol) |
| --- | --- | --- | --- |
| isopropyl | CC(=O)OCNC(=O)NCC(C)C | CC(=O)OC[N-]C(=O)NCC(C)C | 1480 |
| hydroxy | CC(=O)OCNC(=O)NCO | CC(=O)OC[N-]C(=O)NCO | 1460 |
| acetyl | CC(=O)CNC(=O)NCOC(C)=O | CC(=O)CNC(=O)[N-]COC(C)=O | 1452 |
| carbamoyl | CC(=O)OCNC(=O)NCC(N)=O | CC(=O)OC[N-]C(=O)NCC(N)=O | 1442 |
| methyl | CCNC(=O)NCOC(C)=O | CCNC(=O)[N-]COC(C)=O | 1482 |
| tert-butyl | CC(=O)OCNC(=O)NCC(C)(C)C | CC(=O)OC[N-]C(=O)NCC(C)(C)C | 1476 |
| aminomethyl | CC(=O)OCNC(=O)NCCN | CC(=O)OC[N-]C(=O)NCCN | 1468 |
| vinyl | C=CCNC(=O)NCOC(C)=O | C=CCNC(=O)[N-]COC(C)=O | 1474 |
| acetoxy | CC(=O)OCNC(=O)NCOC(C)=O | CC(=O)OC[N-]C(=O)NCOC(C)=O | 1462 |
| trifluoromethyl | CC(=O)OCNC(=O)NCC(F)(F)F | CC(=O)OC[N-]C(=O)NCC(F)(F)F | 1449 |
| formyl | CC(=O)OCNC(=O)NCC=O | CC(=O)OC[N-]C(=O)NCC=O | 1459 |
| methylthio | CSCNC(=O)NCOC(C)=O | CSCNC(=O)[N-]COC(C)=O | 1459 |
| chloro | CC(=O)OCNC(=O)NCCl | CC(=O)OC[N-]C(=O)NCCl | 1445 |
| cyclopropyl | CC(=O)OCNC(=O)NCC1CC1 | CC(=O)OC[N-]C(=O)NCC1CC1 | 1482 |
| methoxy | COCNC(=O)NCOC(C)=O | COCNC(=O)[N-]COC(C)=O | 1466 |
| cyano | CC(=O)OCNC(=O)NCC#N | CC(=O)OC[N-]C(=O)NCC#N | 1440 |
| dimethylamino | CC(=O)OCNC(=O)NCN(C)C | CC(=O)OC[N-]C(=O)NCN(C)C | 1469 |
| hydroxymethyl | CC(=O)OCNC(=O)NCCO | CC(=O)OC[N-]C(=O)NCCO | 1452 |
| methylsulfonyl | CC(=O)OCNC(=O)NCS(C)(=O)=O | CC(=O)OC[N-]C(=O)NCS(C)(=O)=O | 1421 |
| mercapto | CC(=O)OCNC(=O)NCS | CC(=O)OC[N-]C(=O)NCS | 1458 |
| fluoro | CC(=O)OCNC(=O)NCF | CC(=O)OC[N-]C(=O)NCF | 1456 |
| nitro | CC(=O)OCNC(=O)NC[N+](=O)[O-] | CC(=O)OC[N-]C(=O)NC[N+](=O)[O-] | 1438 |
| acetamido | CC(=O)NCNC(=O)NCOC(C)=O | CC(=O)NCNC(=O)[N-]COC(C)=O | 1453 |
| benzyl | CC(=O)OCNC(=O)NCCc1ccccc1 | CC(=O)OC[N-]C(=O)NCCc1ccccc1 | 1472 |
| phenyl | CC(=O)OCNC(=O)NCc1ccccc1 | CC(=O)OC[N-]C(=O)NCc1ccccc1 | 1470 |
| carboxy | CC(=O)OCNC(=O)NCC(=O)O | CC(=O)OC[N-]C(=O)NCC(=O)O | 1407 |
| methoxycarbonyl | COC(=O)CNC(=O)NCOC(C)=O | COC(=O)CNC(=O)[N-]COC(C)=O | 1470 |
| ethynyl | C#CCNC(=O)NCOC(C)=O | C#CCNC(=O)[N-]COC(C)=O | 1466 |
| amino | CC(=O)OCNC(=O)NCN | CC(=O)OC[N-]C(=O)NCN | 1469 |
| H | CNC(=O)NCOC(C)=O | CNC(=O)[N-]COC(C)=O | 1484 |
| bromo | CC(=O)OCNC(=O)NCBr | CC(=O)OC[N-]C(=O)NCBr | 1436 |
| ethyl | CCCNC(=O)NCOC(C)=O | CCCNC(=O)[N-]COC(C)=O | 1481 |

Proton affinity

| substituent | molecule | product | proton affinity (kJ/mol) |
| --- | --- | --- | --- |
| amino | Nc1cccc(NC(=O)CCc2ccccc2)c1 | Nc1cccc(NC(=[OH+])CCc2ccccc2)c1 | 931 |
| methyl | Cc1cccc(NC(=O)CCc2ccccc2)c1 | Cc1cccc(NC(=[OH+])CCc2ccccc2)c1 | 920 |
| bromo | O=C(CCc1ccccc1)Nc1cccc(Br)c1 | [OH+]=C(CCc1ccccc1)Nc1cccc(Br)c1 | 900 |
| H | O=C(CCc1ccccc1)Nc1ccccc1 | [OH+]=C(CCc1ccccc1)Nc1ccccc1 | 917 |
| fluoro | O=C(CCc1ccccc1)Nc1cccc(F)c1 | [OH+]=C(CCc1ccccc1)Nc1cccc(F)c1 | 902 |
| chloro | O=C(CCc1ccccc1)Nc1cccc(Cl)c1 | [OH+]=C(CCc1ccccc1)Nc1cccc(Cl)c1 | 902 |
| hydroxy | O=C(CCc1ccccc1)Nc1cccc(O)c1 | Oc1cccc(NC(=[OH+])CCc2ccccc2)c1 | 914 |
| mercapto | O=C(CCc1ccccc1)Nc1cccc(S)c1 | [OH+]=C(CCc1ccccc1)Nc1cccc(S)c1 | 916 |

| substituent | molecule | product | proton affinity (kJ/mol) |
| --- | --- | --- | --- |
| acetoxy | CC(=O)Oc1nccc([N+](=O)[O-])n1 | CC(=O)Oc1nccc([N+](=O)[O-])[nH+]1 | 861 |
| H | O=[N+]([O-])c1ccncn1 | O=[N+]([O-])c1ccnc[nH+]1 | 830 |
| dimethylamino | CN(C)c1nccc([N+](=O)[O-])n1 | CN(C)c1nccc([N+](=O)[O-])[nH+]1 | 899 |
| isopropyl | CC(C)c1nccc([N+](=O)[O-])n1 | CC(C)c1nccc([N+](=O)[O-])[nH+]1 | 867 |
| acetamido | CC(=O)Nc1nccc([N+](=O)[O-])n1 | CC(=O)Nc1nccc([N+](=O)[O-])[nH+]1 | 893 |
| nitro | O=[N+]([O-])c1ccnc([N+](=O)[O-])n1 | O=[N+]([O-])c1ccnc([N+](=O)[O-])[nH+]1 | 786 |
| tert-butyl | CC(C)(C)c1nccc([N+](=O)[O-])n1 | CC(C)(C)c1nccc([N+](=O)[O-])[nH+]1 | 877 |
| trifluoromethyl | O=[N+]([O-])c1ccnc(C(F)(F)F)n1 | O=[N+]([O-])c1ccnc(C(F)(F)F)[nH+]1 | 799 |
| chloromethyl | O=[N+]([O-])c1ccnc(CCl)n1 | O=[N+]([O-])c1ccnc(CCl)[nH+]1 | 850 |
| carboxy | O=C(O)c1nccc([N+](=O)[O-])n1 | O=C(O)c1nccc([N+](=O)[O-])[nH+]1 | 835 |
| acetyl | CC(=O)c1nccc([N+](=O)[O-])n1 | CC(=O)c1nccc([N+](=O)[O-])[nH+]1 | 856 |
| aminomethyl | NCc1nccc([N+](=O)[O-])n1 | NCc1nccc([N+](=O)[O-])[nH+]1 | 892 |
| methyl | Cc1nccc([N+](=O)[O-])n1 | Cc1nccc([N+](=O)[O-])[nH+]1 | 855 |